Enthalpies of isomers of C15H18BrN3OS2 (calculated, gas phase, 298.15 K, ±0.3 kcal/mol)

isomer: enthalpy above the lowest of these (kcal/mol)
O[C@H](c1cccc(CCCc2nnns2)c1)[C@H]1CCS[C@@H]1Br: 0.0
O[C@H](c1cccc(CCCc2nnns2)c1)[C@@H]1CCS[C@@H]1Br: 0.1
O[C@H](c1cccc(CCCc2nnns2)c1)[C@@H]1CCS[C@H]1Br: 0.3
O[C@H](c1cccc(CCCc2nnns2)c1)[C@H]1CCS[C@H]1Br: 0.3